# Isomers of C14H19N3O7 (computed, gas phase, 298.15 K, machine-learned potential, ±0.015 eV)

isomer: enthalpy above the lowest of these (eV)
CCO[C@H](O)c1ccc([N+](=O)[O-])nc1[C@H](CC[C@]1(N)CO1)C(=O)O: 0.000
CCO[C@H](O)c1ccc([N+](=O)[O-])nc1[C@@H](CC[C@]1(N)CO1)C(=O)O: 0.063
CCO[C@H](O)c1ccc([N+](=O)[O-])nc1[C@@H](CC[C@@]1(N)CO1)C(=O)O: 0.077
CCO[C@H](O)c1ccc([N+](=O)[O-])nc1[C@H](CC[C@@]1(N)CO1)C(=O)O: 0.176